Bond dissociation enthalpies (calculated, gas phase, 298.15 K, some bonds left out, from a machine-learned potential, ±0.02 eV)

CC(=O)C(CO)OP(=O)(O)O:

bond	radicals formed	bond dissociation enthalpy (eV)
C-C	CC(=O)[CH]OP(=O)(O)O + [CH2]O	3.508
C-C	acetyl radical, C[C]=O + O=P(O)(O)O[CH]CO	3.706
C-C	methyl radical, [CH3] + O=[C]C(CO)OP(=O)(O)O	3.913
C-H	CC(=O)[C](CO)OP(=O)(O)O + hydrogen atom, [H]	3.922
C-O	CC(=O)[CH]CO + [O]P(=O)(O)O	3.975
C-H	CC(=O)C([CH]O)OP(=O)(O)O + hydrogen atom, [H]	4.057
C-H	[CH2]C(=O)C(CO)OP(=O)(O)O + hydrogen atom, [H]	4.229
C-O	[CH2]C(OP(=O)(O)O)C(C)=O + hydroxyl radical, [OH]	4.281
O-H	CC(=O)C(C[O])OP(=O)(O)O + hydrogen atom, [H]	4.808
O-P	CC(=O)C([O])CO + O=[P](O)O	5.091
O-H	CC(=O)C(CO)OP([O])(=O)O + hydrogen atom, [H]	5.100
O-P	CC(=O)C(CO)O[P](=O)O + hydroxyl radical, [OH]	5.511

OC(S)OC(F)(F)F:

bond	radicals formed	bond dissociation enthalpy (eV)
C-S	O[CH]OC(F)(F)F + sulfanyl radical, [SH]	3.139
S-H	OC([S])OC(F)(F)F + hydrogen atom, [H]	3.893
C-O	O[CH]S + [O]C(F)(F)F	4.086
C-H	O[C](S)OC(F)(F)F + hydrogen atom, [H]	4.161
C-O	hydroxyl radical, [OH] + FC(F)(F)O[CH]S	4.162
O-H	[O]C(S)OC(F)(F)F + hydrogen atom, [H]	4.528
C-F	OC(S)O[C](F)F + fluorine atom, [F]	5.531

O=[N+]([O-])CNCBr:

bond	radicals formed	bond dissociation enthalpy (eV)
C-N	O=[N+][O-] + [CH2]NCBr	2.348
C-Br	[CH2]NC[N+](=O)[O-] + bromine atom, [Br]	2.831
C-H	O=[N+]([O-])[CH]NCBr + hydrogen atom, [H]	3.683
C-N	[NH]C[N+](=O)[O-] + [CH2]Br	3.711
C-N	[CH2][N+](=O)[O-] + [NH]CBr	3.775
C-H	O=[N+]([O-])CN[CH]Br + hydrogen atom, [H]	4.168
N-H	O=[N+]([O-])C[N]CBr + hydrogen atom, [H]	4.444

CSCNS(=O)(=O)CC=O:

bond	radicals formed	bond dissociation enthalpy (eV)
C-S	CSCN[S](=O)=O + [CH2]C=O	2.816
C-S	C[S] + [CH2]NS(=O)(=O)CC=O	2.991
C-S	methyl radical, [CH3] + O=CCS(=O)(=O)NC[S]	3.218
N-S	CSC[NH] + O=CC[S](=O)=O	3.302
C-C	[CH2]S(=O)(=O)NCSC + formyl radical, [CH]=O	3.587
C-N	[CH2]SC + [NH]S(=O)(=O)CC=O	3.591
C-H	CSCNS(=O)(=O)C[C]=O + hydrogen atom, [H]	3.901
C-H	CS[CH]NS(=O)(=O)CC=O + hydrogen atom, [H]	3.984
C-H	[CH2]SCNS(=O)(=O)CC=O + hydrogen atom, [H]	4.129
C-H	CSCNS(=O)(=O)[CH]C=O + hydrogen atom, [H]	4.170
N-H	CSC[N]S(=O)(=O)CC=O + hydrogen atom, [H]	4.405

C=CC(OCC=CCc1ccccc1)C1CCC1:

bond	radicals formed	bond dissociation enthalpy (eV)
C-O	C=CC([O])C1CCC1 + [CH2]C=CCc1ccccc1	3.129
C-O	C=C[CH]C1CCC1 + [O]CC=CCc1ccccc1	3.175
C-C	C=C[CH]OCC=CCc1ccccc1 + [CH]1CCC1	3.187
C-H	C=CC(OCC=C[CH]c1ccccc1)C1CCC1 + hydrogen atom, [H]	3.395
C-H	C=CC(O[CH]C=CCc1ccccc1)C1CCC1 + hydrogen atom, [H]	3.575
C-H	C=C[C](OCC=CCc1ccccc1)C1CCC1 + hydrogen atom, [H]	3.635
C-C	[CH2]C=CCOC(C=C)C1CCC1 + phenyl radical, [c]1ccccc1	3.859
C-C	[CH]=CCOC(C=C)C1CCC1 + benzyl radical, [CH2]c1ccccc1	3.902
C-C	vinyl radical, [CH]=C + [CH](OCC=CCc1ccccc1)C1CCC1	4.182
C-C	[CH2]OC(C=C)C1CCC1 + [CH]=CCc1ccccc1	4.272
C-H	C=CC(OCC=CCc1ccccc1)C1C[CH]C1 + hydrogen atom, [H]	4.307
C-H	C=CC(OCC=CCc1ccccc1)[C]1CCC1 + hydrogen atom, [H]	4.347
C-H	C=CC(OCC=CCc1ccccc1)C1[CH]CC1 + hydrogen atom, [H]	4.353
C-H	C=CC(OCC=[C]Cc1ccccc1)C1CCC1 + hydrogen atom, [H]	4.656
C-H	C=[C]C(OCC=CCc1ccccc1)C1CCC1 + hydrogen atom, [H]	4.706
C-H	C=CC(OC[C]=CCc1ccccc1)C1CCC1 + hydrogen atom, [H]	4.724
C-H	[CH]=CC(OCC=CCc1ccccc1)C1CCC1 + hydrogen atom, [H]	4.841
C-H	C=CC(OCC=CCc1[c]cccc1)C1CCC1 + hydrogen atom, [H]	4.863
C-H	C=CC(OCC=CCc1c[c]ccc1)C1CCC1 + hydrogen atom, [H]	4.878
C-H	C=CC(OCC=CCc1cc[c]cc1)C1CCC1 + hydrogen atom, [H]	4.901

NCC1CC(Br)CCC1=O:

bond	radicals formed	bond dissociation enthalpy (eV)
C-Br	NCC1C[CH]CCC1=O + bromine atom, [Br]	3.127
C-C	[CH2]N + O=C1[CH]CC(Br)CC1	3.321
C-N	amino radical, [NH2] + [CH2]C1CC(Br)CCC1=O	3.798
C-H	NC[C]1CC(Br)CCC1=O + hydrogen atom, [H]	3.946
C-H	N[CH]C1CC(Br)CCC1=O + hydrogen atom, [H]	4.018
C-H	NCC1CC(Br)C[CH]C1=O + hydrogen atom, [H]	4.019
C-H	NCC1CC(Br)[CH]CC1=O + hydrogen atom, [H]	4.162
C-H	NCC1[CH]C(Br)CCC1=O + hydrogen atom, [H]	4.181
C-H	NCC1C[C](Br)CCC1=O + hydrogen atom, [H]	4.263
N-H	[NH]CC1CC(Br)CCC1=O + hydrogen atom, [H]	4.390